Calculated conformers (isolated molecules, atoms numbered as in the SMILES, hydrogens last, ±0.1 kcal/mol):

CC(C)(C)CNC(=O)OCN

{"conformer": "1", "shape": "C1-C2-C5-N6 179°; C2-C5-N6-C7 -100°; C5-N6-C7-O8 -3°; N6-C7-O9-C10 -180°; C7-O9-C10-N11 72°", "delta_e_kcal_per_mol": 0.00}
{"conformer": "2", "shape": "C1-C2-C5-N6 -61°; C2-C5-N6-C7 101°; C5-N6-C7-O8 1°; N6-C7-O9-C10 180°; C7-O9-C10-N11 180°", "delta_e_kcal_per_mol": 2.17}
{"conformer": "3", "shape": "C1-C2-C5-N6 59°; C2-C5-N6-C7 98°; C5-N6-C7-O8 -176°; N6-C7-O9-C10 -180°; C7-O9-C10-N11 177°", "delta_e_kcal_per_mol": 3.61}

CC(=O)C[C@@H](Br)C(=O)O

{"conformer": "1", "shape": "C1-C2-C4-C5 169°; C2-C4-C5-Br6 177°; C4-C5-C7-O8 -21°; C5-C7-O9-H16 179°", "delta_e_kcal_per_mol": 0.00}
{"conformer": "2", "shape": "C1-C2-C4-C5 -157°; C2-C4-C5-Br6 72°; C4-C5-C7-O8 -16°; C5-C7-O9-H16 178°", "delta_e_kcal_per_mol": 1.56}
{"conformer": "3", "shape": "C1-C2-C4-C5 179°; C2-C4-C5-Br6 -180°; C4-C5-C7-O8 150°; C5-C7-O9-H16 -179°", "delta_e_kcal_per_mol": 1.58}
{"conformer": "4", "shape": "C1-C2-C4-C5 173°; C2-C4-C5-Br6 -180°; C4-C5-C7-O8 151°; C5-C7-O9-H16 -179°", "delta_e_kcal_per_mol": 1.60}
{"conformer": "5", "shape": "C1-C2-C4-C5 -153°; C2-C4-C5-Br6 71°; C4-C5-C7-O8 137°; C5-C7-O9-H16 -178°", "delta_e_kcal_per_mol": 2.61}

C=C[C@@]1(P(C)C)CCc2[nH]cnc2C[C@]1(CO)SC

{"conformer": "1", "shape": "C1-C2-C3-P4 -104°; C2-C3-P4-C5 -26°; C14-C15-C16-O17 -43°; C15-C16-O17-H39 74°; C14-C15-S18-C19 67°; hydrogen bond O17-H···N12 2.12 Å", "delta_e_kcal_per_mol": 0.00}
{"conformer": "2", "shape": "C1-C2-C3-P4 113°; C2-C3-P4-C5 -32°; C14-C15-C16-O17 -48°; C15-C16-O17-H39 78°; C14-C15-S18-C19 43°; hydrogen bond O17-H···N12 2.16 Å", "delta_e_kcal_per_mol": 3.96}
{"conformer": "3", "shape": "C1-C2-C3-P4 -93°; C2-C3-P4-C5 71°; C14-C15-C16-O17 58°; C15-C16-O17-H39 -74°; C14-C15-S18-C19 145°", "delta_e_kcal_per_mol": 4.05}
{"conformer": "4", "shape": "C1-C2-C3-P4 110°; C2-C3-P4-C5 -35°; C14-C15-C16-O17 -162°; C15-C16-O17-H39 36°; C14-C15-S18-C19 47°", "delta_e_kcal_per_mol": 4.06}
{"conformer": "5", "shape": "C1-C2-C3-P4 102°; C2-C3-P4-C5 39°; C14-C15-C16-O17 -145°; C15-C16-O17-H39 -69°; C14-C15-S18-C19 63°", "delta_e_kcal_per_mol": 4.45}

C=C(C)[C@@H]1CC[C@@H](C=O)C1

{"conformer": "1", "shape": "C1-C2-C4-C5 120°; C6-C7-C8-O9 3°", "delta_e_kcal_per_mol": 0.00}
{"conformer": "2", "shape": "C1-C2-C4-C5 -1°; C6-C7-C8-O9 120°", "delta_e_kcal_per_mol": 0.11}
{"conformer": "3", "shape": "C1-C2-C4-C5 -1°; C6-C7-C8-O9 -116°", "delta_e_kcal_per_mol": 0.55}
{"conformer": "4", "shape": "C1-C2-C4-C5 103°; C6-C7-C8-O9 -2°", "delta_e_kcal_per_mol": 0.77}
{"conformer": "5", "shape": "C1-C2-C4-C5 6°; C6-C7-C8-O9 119°", "delta_e_kcal_per_mol": 1.26}

C=C(C)[C@@H]1CC[C@H](C=O)C1

{"conformer": "1", "shape": "C1-C2-C4-C5 -132°; C6-C7-C8-O9 -111°", "delta_e_kcal_per_mol": 0.00}
{"conformer": "2", "shape": "C1-C2-C4-C5 -2°; C6-C7-C8-O9 -116°", "delta_e_kcal_per_mol": 0.50}
{"conformer": "3", "shape": "C1-C2-C4-C5 -131°; C6-C7-C8-O9 3°", "delta_e_kcal_per_mol": 0.62}
{"conformer": "4", "shape": "C1-C2-C4-C5 1°; C6-C7-C8-O9 7°", "delta_e_kcal_per_mol": 0.63}
{"conformer": "5", "shape": "C1-C2-C4-C5 121°; C6-C7-C8-O9 125°", "delta_e_kcal_per_mol": 0.68}

COc1cc(NC(C)=O)n[nH]1

{"conformer": "1", "shape": "C1-O2-C3-C4 0°; C4-C5-N6-C7 1°; C5-N6-C7-C8 179°", "delta_e_kcal_per_mol": 0.00}
{"conformer": "2", "shape": "C1-O2-C3-C4 1°; C4-C5-N6-C7 180°; C5-N6-C7-C8 -1°", "delta_e_kcal_per_mol": 3.53}
{"conformer": "3", "shape": "C1-O2-C3-C4 179°; C4-C5-N6-C7 1°; C5-N6-C7-C8 179°", "delta_e_kcal_per_mol": 3.58}
{"conformer": "4", "shape": "C1-O2-C3-C4 0°; C4-C5-N6-C7 1°; C5-N6-C7-C8 -1°", "delta_e_kcal_per_mol": 3.69}
{"conformer": "5", "shape": "C1-O2-C3-C4 180°; C4-C5-N6-C7 -180°; C5-N6-C7-C8 0°", "delta_e_kcal_per_mol": 6.39}